## Geometry and vibrations, calculated (gas phase, Å, at the energy minimum)

### CCOc1ccccc1[C@H](C#N)N[C@H](C)C1CCCCCC1, C19H28N2O

50
CCOc1ccccc1[C@H](C#N)N[C@H](C)C1CCCCCC1 C19H28N2O
N -0.008 -3.313 -2.127
H -0.770 3.299 -2.875
C 3.063 -0.469 0.612
H 3.344 -1.325 1.223
C -2.813 -2.000 2.844
C 1.440 0.310 -1.204
C -1.367 -2.329 0.926
H -0.559 2.128 2.584
H -1.925 0.408 3.765
C -0.188 -2.621 -1.218
H -3.264 0.693 2.639
H -1.883 2.406 1.447
H -3.263 -1.359 3.585
C -1.943 -1.486 1.888
H -2.081 2.819 3.155
H 3.932 -0.152 0.039
H -1.185 1.724 -0.906
H 0.638 -0.088 -1.836
C -0.099 2.488 -2.589
C 1.906 -0.849 -0.298
C -1.670 -3.682 0.948
H 1.836 3.439 -2.346
H 1.567 0.905 -4.025
C 2.148 1.547 -3.357
H -0.451 1.606 -3.130
H 0.674 -0.806 1.337
C 0.896 1.500 -0.406
H -1.228 -4.332 0.206
C -0.414 -1.718 -0.079
H 3.046 1.831 -3.909
H 1.256 3.376 -3.994
C -2.536 -4.206 1.904
H 0.535 1.164 0.569
C 1.320 2.800 -3.069
H -3.780 -3.756 3.591
C -2.177 0.723 2.749
C -3.104 -3.363 2.845
C -1.640 2.103 2.463
H 2.239 -1.652 -0.962
C -0.248 2.260 -1.082
O -1.583 -0.172 1.814
H -2.762 -5.262 1.907
H 2.781 0.348 1.279
H -0.893 -0.820 -0.492
H 3.103 -0.156 -2.490
H -0.354 3.226 -0.582
N 0.867 -1.429 0.561
H 1.721 2.186 -0.202
C 2.576 0.736 -2.138
H 3.301 1.318 -1.562

Harmonic vibrations (cm^-1): 25, 43, 44, 53, 70, 85, 102, 114, 125, 134, 151, 171, 194, 201, 215, 233, 258, 265, 274, 296, 300, 314, 342, 352, 390, 398, 442, 461, 486, 497, 512, 526, 558, 598, 613, 618, 654, 738, 745, 764, 784, 790, 812, 835, 836, 853, 858, 876, 884, 893, 910, 944, 951, 961, 975, 990, 995, 1024, 1034, 1048, 1068, 1074, 1086, 1090, 1106, 1130, 1144, 1148, 1155, 1168, 1182, 1189, 1196, 1210, 1215, 1231, 1241, 1274, 1278, 1301, 1309, 1312, 1314, 1324, 1326, 1330, 1337, 1358, 1366, 1376, 1382, 1387, 1396, 1401, 1402, 1405, 1414, 1425, 1435, 1484, 1486, 1489, 1491, 1495, 1497, 1498, 1507, 1508, 1509, 1514, 1516, 1527, 1542, 1640, 1654, 2296, 2979, 3005, 3012, 3014, 3016, 3019, 3020, 3026, 3027, 3030, 3038, 3049, 3052, 3055, 3064, 3065, 3067, 3072, 3076, 3113, 3132, 3138, 3140, 3187, 3194, 3212, 3225, 3521
Zero-point energy: 1162.1 kJ/mol
Entropy at 298.15 K (vibrations below 60 cm^-1 counted as 60): 643.9 J/(mol K)
Rotational constants (GHz): 0.427, 0.187, 0.155

### CC(=N)OC[N+](=O)[O-], C3H6N2O3

14
CC(=N)OC[N+](=O)[O-] C3H6N2O3
N 0.677 -0.425 2.057
O -0.254 -1.191 1.929
N 0.916 -0.680 -0.975
C -0.151 -0.023 -0.820
H -2.231 -0.329 -1.047
H -1.597 1.032 -1.964
H -1.285 -0.626 -2.521
O -0.284 0.817 0.254
C -1.390 0.011 -1.648
H 0.654 1.646 1.822
C 0.756 0.793 1.161
O 1.585 -0.513 2.866
H 1.735 0.737 0.697
H 0.869 -1.249 -1.811

Harmonic vibrations (cm^-1): 51, 74, 109, 141, 317, 333, 387, 505, 562, 572, 642, 733, 861, 862, 916, 1016, 1074, 1075, 1120, 1182, 1308, 1350, 1390, 1411, 1431, 1475, 1482, 1492, 1639, 1741, 3062, 3123, 3138, 3164, 3202, 3548
Zero-point energy: 278.1 kJ/mol
Entropy at 298.15 K (vibrations below 60 cm^-1 counted as 60): 375.6 J/(mol K)
Rotational constants (GHz): 4.693, 1.289, 1.280

### CO/C(=N\[C@]1(CC(N)=O)O[C@H](Br)[C@H]1C(F)F)c1ncn[nH]1, C10H12BrF2N5O3

33
CO/C(=N\[C@]1(CC(N)=O)O[C@H](Br)[C@H]1C(F)F)c1ncn[nH]1 C10H12BrF2N5O3
O -2.666 1.233 -0.871
H -0.162 -3.282 -1.529
H -1.643 1.159 2.091
C -1.382 0.788 1.102
C 1.194 -1.179 -4.331
H -1.804 -0.203 0.964
O -0.170 -1.608 -0.281
N -1.679 2.998 0.156
H 1.205 1.564 3.506
F 1.108 -1.537 3.840
C 1.455 1.257 2.497
C -0.863 -2.661 -0.983
H -1.936 3.602 -0.604
H -0.387 -1.732 2.539
Br 3.372 1.518 2.334
C 0.210 -0.952 3.008
H 1.039 1.395 -2.717
C -1.972 1.679 0.024
C 0.944 -0.097 2.014
C 0.681 -0.652 -2.374
H 1.708 -0.703 1.536
C 0.320 -0.555 -0.951
H -1.364 -3.226 -0.205
H 1.384 -1.765 -5.212
O 0.726 1.953 1.507
F -0.613 -0.199 3.789
H -1.594 -2.235 -1.664
N 1.009 0.451 -3.064
C 0.138 0.729 0.979
N 0.540 0.562 -0.384
N 0.786 -1.717 -3.152
H -0.927 3.278 0.761
N 1.343 0.136 -4.324

Harmonic vibrations (cm^-1): 9, 15, 31, 40, 58, 63, 72, 78, 85, 109, 120, 162, 183, 192, 201, 218, 233, 264, 305, 319, 338, 405, 427, 439, 473, 516, 528, 541, 583, 599, 601, 633, 674, 691, 710, 760, 771, 797, 818, 854, 903, 910, 928, 968, 979, 1001, 1016, 1044, 1076, 1088, 1098, 1137, 1142, 1154, 1177, 1180, 1184, 1195, 1212, 1216, 1242, 1253, 1284, 1306, 1309, 1331, 1342, 1368, 1399, 1409, 1423, 1434, 1475, 1483, 1500, 1503, 1512, 1583, 1639, 1709, 1767, 3073, 3095, 3108, 3132, 3143, 3160, 3166, 3192, 3280, 3576, 3654, 3712
Zero-point energy: 634.5 kJ/mol
Entropy at 298.15 K (vibrations below 60 cm^-1 counted as 60): 638.9 J/(mol K)
Rotational constants (GHz): 0.310, 0.170, 0.154

### NNc1c(F)cccc1C[C@]1(Br)CCNC1, C11H15BrFN3

31
NNc1c(F)cccc1C[C@]1(Br)CCNC1 C11H15BrFN3
H 0.148 -3.584 2.148
F 2.731 -3.092 -1.476
N 2.329 -0.383 -1.472
C 0.378 -1.557 1.478
C 1.916 -2.578 -0.532
H -1.814 0.698 1.858
C 0.910 -0.684 0.527
H -0.613 3.024 1.286
C 1.362 -3.447 0.383
H -2.878 3.509 1.061
H -0.210 -1.147 2.289
H 0.608 1.035 1.732
H 2.046 0.577 -1.381
N -3.079 1.509 0.401
C -0.988 2.743 0.299
C 1.700 -1.197 -0.517
H -3.422 1.201 -0.498
N 2.164 -0.730 -2.846
C 0.623 0.791 0.666
H 1.572 -4.502 0.296
H -2.149 -0.388 0.501
H 1.232 -1.109 -2.989
H 2.825 -1.464 -3.053
C 0.579 -2.927 1.407
C -1.965 0.648 0.773
C -0.722 1.252 0.118
C -2.525 2.872 0.252
Br -0.832 0.863 -1.819
H 1.414 1.406 0.236
H -0.476 3.352 -0.442
H -2.863 3.307 -0.686

Harmonic vibrations (cm^-1): 30, 54, 66, 79, 105, 132, 162, 180, 216, 232, 257, 286, 319, 338, 351, 389, 401, 469, 496, 538, 558, 573, 588, 658, 693, 702, 757, 759, 796, 808, 818, 854, 869, 909, 928, 941, 963, 975, 978, 1006, 1034, 1064, 1094, 1118, 1137, 1154, 1173, 1179, 1206, 1234, 1260, 1262, 1285, 1296, 1307, 1317, 1324, 1334, 1344, 1356, 1384, 1474, 1479, 1484, 1496, 1507, 1514, 1524, 1539, 1638, 1663, 1684, 3003, 3030, 3040, 3063, 3085, 3107, 3127, 3132, 3177, 3204, 3218, 3447, 3545, 3585, 3614
Zero-point energy: 672.7 kJ/mol
Entropy at 298.15 K (vibrations below 60 cm^-1 counted as 60): 520.7 J/(mol K)
Rotational constants (GHz): 0.754, 0.298, 0.244